Bond lengths and angles (computed, isolated molecules, atoms numbered as in the SMILES, hydrogens last)

C=C[C@H](S/C=C\c1ccccc1)S(C)(=O)=O:

{"bond": "C1=C2", "length_angstrom": 1.331}
{"bond": "C2-C3", "length_angstrom": 1.500}
{"bond": "C3-S4", "length_angstrom": 1.802}
{"bond": "S4-C5", "length_angstrom": 1.753}
{"bond": "C5=C6", "length_angstrom": 1.341}
{"bond": "C6-C7", "length_angstrom": 1.465}
{"bond": "C7:C8", "length_angstrom": 1.400}
{"bond": "C8:C9", "length_angstrom": 1.387}
{"bond": "C9:C10", "length_angstrom": 1.392}
{"bond": "C10:C11", "length_angstrom": 1.390}
{"bond": "C11:C12", "length_angstrom": 1.391}
{"bond": "C3-S13", "length_angstrom": 1.815}
{"bond": "S13-C14", "length_angstrom": 1.763}
{"bond": "S13=O15", "length_angstrom": 1.433}
{"bond": "S13=O16", "length_angstrom": 1.435}
{"bond": "C12:C7", "length_angstrom": 1.399}
{"bond": "C1-H17", "length_angstrom": 1.080}
{"bond": "C1-H18", "length_angstrom": 1.081}
{"bond": "C2-H19", "length_angstrom": 1.082}
{"bond": "C3-H20", "length_angstrom": 1.094}
{"bond": "C5-H21", "length_angstrom": 1.080}
{"bond": "C6-H22", "length_angstrom": 1.084}
{"bond": "C8-H23", "length_angstrom": 1.082}
{"bond": "C9-H24", "length_angstrom": 1.081}
{"bond": "C10-H25", "length_angstrom": 1.081}
{"bond": "C11-H26", "length_angstrom": 1.081}
{"bond": "C12-H27", "length_angstrom": 1.081}
{"bond": "C14-H28", "length_angstrom": 1.088}
{"bond": "C14-H29", "length_angstrom": 1.086}
{"bond": "C14-H30", "length_angstrom": 1.085}

{"angle": "C1-C2-C3", "value_degrees": 125.8}
{"angle": "C2-C3-S4", "value_degrees": 112.7}
{"angle": "C2-C3-S13", "value_degrees": 109.4}
{"angle": "S4-C3-S13", "value_degrees": 113.1}
{"angle": "C3-S4-C5", "value_degrees": 100.4}
{"angle": "S4-C5-C6", "value_degrees": 125.4}
{"angle": "C5-C6-C7", "value_degrees": 128.2}
{"angle": "C6-C7-C8", "value_degrees": 118.6}
{"angle": "C6-C7-C12", "value_degrees": 123.0}
{"angle": "C8-C7-C12", "value_degrees": 118.3}
{"angle": "C7-C8-C9", "value_degrees": 121.0}
{"angle": "C8-C9-C10", "value_degrees": 120.1}
{"angle": "C9-C10-C11", "value_degrees": 119.6}
{"angle": "C10-C11-C12", "value_degrees": 120.3}

C=C[C@H](S/C=C\c1ccco1)C(F)F:

{"bond": "C1=C2", "length_angstrom": 1.332}
{"bond": "C2-C3", "length_angstrom": 1.492}
{"bond": "C3-S4", "length_angstrom": 1.827}
{"bond": "S4-C5", "length_angstrom": 1.742}
{"bond": "C5=C6", "length_angstrom": 1.344}
{"bond": "C6-C7", "length_angstrom": 1.439}
{"bond": "C7:C8", "length_angstrom": 1.368}
{"bond": "C8:C9", "length_angstrom": 1.428}
{"bond": "C9:C10", "length_angstrom": 1.356}
{"bond": "C10:O11", "length_angstrom": 1.356}
{"bond": "C3-C12", "length_angstrom": 1.516}
{"bond": "C12-F13", "length_angstrom": 1.357}
{"bond": "C12-F14", "length_angstrom": 1.355}
{"bond": "O11:C7", "length_angstrom": 1.369}
{"bond": "C1-H15", "length_angstrom": 1.082}
{"bond": "C1-H16", "length_angstrom": 1.080}
{"bond": "C2-H17", "length_angstrom": 1.082}
{"bond": "C3-H18", "length_angstrom": 1.091}
{"bond": "C5-H19", "length_angstrom": 1.082}
{"bond": "C6-H20", "length_angstrom": 1.081}
{"bond": "C8-H21", "length_angstrom": 1.075}
{"bond": "C9-H22", "length_angstrom": 1.075}
{"bond": "C10-H23", "length_angstrom": 1.074}
{"bond": "C12-H24", "length_angstrom": 1.089}

{"angle": "C1-C2-C3", "value_degrees": 122.8}
{"angle": "C2-C3-S4", "value_degrees": 111.8}
{"angle": "C2-C3-C12", "value_degrees": 112.9}
{"angle": "S4-C3-C12", "value_degrees": 106.6}
{"angle": "C3-S4-C5", "value_degrees": 98.4}
{"angle": "S4-C5-C6", "value_degrees": 125.1}
{"angle": "C5-C6-C7", "value_degrees": 127.2}
{"angle": "C6-C7-C8", "value_degrees": 135.7}
{"angle": "C6-C7-O11", "value_degrees": 114.8}
{"angle": "C8-C7-O11", "value_degrees": 109.5}
{"angle": "C7-C8-C9", "value_degrees": 106.5}
{"angle": "C8-C9-C10", "value_degrees": 106.2}
{"angle": "C9-C10-O11", "value_degrees": 110.7}
{"angle": "C10-O11-C7", "value_degrees": 107.2}

C=C[C@H](S/C=C\c1ccco1)C1CCC1:

{"bond": "C1=C2", "length_angstrom": 1.333}
{"bond": "C2-C3", "length_angstrom": 1.491}
{"bond": "C3-S4", "length_angstrom": 1.828}
{"bond": "S4-C5", "length_angstrom": 1.740}
{"bond": "C5=C6", "length_angstrom": 1.345}
{"bond": "C6-C7", "length_angstrom": 1.439}
{"bond": "C7:C8", "length_angstrom": 1.368}
{"bond": "C8:C9", "length_angstrom": 1.428}
{"bond": "C9:C10", "length_angstrom": 1.355}
{"bond": "C10:O11", "length_angstrom": 1.356}
{"bond": "C3-C12", "length_angstrom": 1.517}
{"bond": "C12-C13", "length_angstrom": 1.545}
{"bond": "C13-C14", "length_angstrom": 1.545}
{"bond": "C14-C15", "length_angstrom": 1.545}
{"bond": "O11:C7", "length_angstrom": 1.369}
{"bond": "C15-C12", "length_angstrom": 1.545}
{"bond": "C1-H16", "length_angstrom": 1.080}
{"bond": "C1-H17", "length_angstrom": 1.083}
{"bond": "C2-H18", "length_angstrom": 1.085}
{"bond": "C3-H19", "length_angstrom": 1.093}
{"bond": "C5-H20", "length_angstrom": 1.082}
{"bond": "C6-H21", "length_angstrom": 1.082}
{"bond": "C8-H22", "length_angstrom": 1.075}
{"bond": "C9-H23", "length_angstrom": 1.075}
{"bond": "C10-H24", "length_angstrom": 1.074}
{"bond": "C12-H25", "length_angstrom": 1.093}
{"bond": "C13-H26", "length_angstrom": 1.087}
{"bond": "C13-H27", "length_angstrom": 1.091}
{"bond": "C14-H28", "length_angstrom": 1.089}
{"bond": "C14-H29", "length_angstrom": 1.087}
{"bond": "C15-H30", "length_angstrom": 1.087}
{"bond": "C15-H31", "length_angstrom": 1.091}

{"angle": "C1-C2-C3", "value_degrees": 123.7}
{"angle": "C2-C3-S4", "value_degrees": 111.4}
{"angle": "C2-C3-C12", "value_degrees": 111.9}
{"angle": "S4-C3-C12", "value_degrees": 106.7}
{"angle": "C3-S4-C5", "value_degrees": 100.2}
{"angle": "S4-C5-C6", "value_degrees": 125.6}
{"angle": "C5-C6-C7", "value_degrees": 127.1}
{"angle": "C6-C7-C8", "value_degrees": 135.7}
{"angle": "C6-C7-O11", "value_degrees": 114.9}
{"angle": "C8-C7-O11", "value_degrees": 109.5}
{"angle": "C7-C8-C9", "value_degrees": 106.5}
{"angle": "C8-C9-C10", "value_degrees": 106.2}
{"angle": "C9-C10-O11", "value_degrees": 110.7}
{"angle": "C10-O11-C7", "value_degrees": 107.2}

C=C[C@H](S/C=C\c1ccco1)S(C)(=O)=O:

{"bond": "C1=C2", "length_angstrom": 1.332}
{"bond": "C2-C3", "length_angstrom": 1.501}
{"bond": "C3-S4", "length_angstrom": 1.803}
{"bond": "S4-C5", "length_angstrom": 1.751}
{"bond": "C5=C6", "length_angstrom": 1.344}
{"bond": "C6-C7", "length_angstrom": 1.438}
{"bond": "C7:C8", "length_angstrom": 1.365}
{"bond": "C8:C9", "length_angstrom": 1.427}
{"bond": "C9:C10", "length_angstrom": 1.356}
{"bond": "C10:O11", "length_angstrom": 1.360}
{"bond": "C3-S12", "length_angstrom": 1.814}
{"bond": "S12-C13", "length_angstrom": 1.764}
{"bond": "S12=O14", "length_angstrom": 1.434}
{"bond": "S12=O15", "length_angstrom": 1.435}
{"bond": "O11:C7", "length_angstrom": 1.365}
{"bond": "C1-H16", "length_angstrom": 1.081}
{"bond": "C1-H17", "length_angstrom": 1.080}
{"bond": "C2-H18", "length_angstrom": 1.082}
{"bond": "C3-H19", "length_angstrom": 1.094}
{"bond": "C5-H20", "length_angstrom": 1.080}
{"bond": "C6-H21", "length_angstrom": 1.081}
{"bond": "C8-H22", "length_angstrom": 1.076}
{"bond": "C9-H23", "length_angstrom": 1.075}
{"bond": "C10-H24", "length_angstrom": 1.074}
{"bond": "C13-H25", "length_angstrom": 1.085}
{"bond": "C13-H26", "length_angstrom": 1.086}
{"bond": "C13-H27", "length_angstrom": 1.087}

{"angle": "C1-C2-C3", "value_degrees": 125.7}
{"angle": "C2-C3-S4", "value_degrees": 112.5}
{"angle": "C2-C3-S12", "value_degrees": 109.1}
{"angle": "S4-C3-S12", "value_degrees": 113.3}
{"angle": "C3-S4-C5", "value_degrees": 100.1}
{"angle": "S4-C5-C6", "value_degrees": 125.2}
{"angle": "C5-C6-C7", "value_degrees": 128.1}
{"angle": "C6-C7-C8", "value_degrees": 131.5}
{"angle": "C6-C7-O11", "value_degrees": 118.8}
{"angle": "C8-C7-O11", "value_degrees": 109.7}
{"angle": "C7-C8-C9", "value_degrees": 106.5}
{"angle": "C8-C9-C10", "value_degrees": 106.1}
{"angle": "C9-C10-O11", "value_degrees": 110.7}
{"angle": "C10-O11-C7", "value_degrees": 107.0}

C=C[C@H](S/C=C/c1ccco1)[Si](C)(C)C:

{"bond": "C1=C2", "length_angstrom": 1.334}
{"bond": "C2-C3", "length_angstrom": 1.492}
{"bond": "C3-S4", "length_angstrom": 1.818}
{"bond": "S4-C5", "length_angstrom": 1.745}
{"bond": "C5=C6", "length_angstrom": 1.342}
{"bond": "C6-C7", "length_angstrom": 1.442}
{"bond": "C7:C8", "length_angstrom": 1.364}
{"bond": "C8:C9", "length_angstrom": 1.429}
{"bond": "C9:C10", "length_angstrom": 1.355}
{"bond": "C10:O11", "length_angstrom": 1.360}
{"bond": "C3-Si12", "length_angstrom": 1.904}
{"bond": "Si12-C13", "length_angstrom": 1.865}
{"bond": "Si12-C14", "length_angstrom": 1.865}
{"bond": "Si12-C15", "length_angstrom": 1.864}
{"bond": "O11:C7", "length_angstrom": 1.364}
{"bond": "C1-H16", "length_angstrom": 1.080}
{"bond": "C1-H17", "length_angstrom": 1.083}
{"bond": "C2-H18", "length_angstrom": 1.085}
{"bond": "C3-H19", "length_angstrom": 1.094}
{"bond": "C5-H20", "length_angstrom": 1.083}
{"bond": "C6-H21", "length_angstrom": 1.083}
{"bond": "C8-H22", "length_angstrom": 1.075}
{"bond": "C9-H23", "length_angstrom": 1.075}
{"bond": "C10-H24", "length_angstrom": 1.074}
{"bond": "C13-H25", "length_angstrom": 1.090}
{"bond": "C13-H26", "length_angstrom": 1.091}
{"bond": "C13-H27", "length_angstrom": 1.091}
{"bond": "C14-H28", "length_angstrom": 1.091}
{"bond": "C14-H29", "length_angstrom": 1.091}
{"bond": "C14-H30", "length_angstrom": 1.091}
{"bond": "C15-H31", "length_angstrom": 1.091}
{"bond": "C15-H32", "length_angstrom": 1.090}
{"bond": "C15-H33", "length_angstrom": 1.091}

{"angle": "C1-C2-C3", "value_degrees": 124.4}
{"angle": "C2-C3-S4", "value_degrees": 111.2}
{"angle": "C2-C3-Si12", "value_degrees": 111.5}
{"angle": "S4-C3-Si12", "value_degrees": 109.0}
{"angle": "C3-S4-C5", "value_degrees": 100.7}
{"angle": "S4-C5-C6", "value_degrees": 122.7}
{"angle": "C5-C6-C7", "value_degrees": 123.8}
{"angle": "C6-C7-C8", "value_degrees": 131.8}
{"angle": "C6-C7-O11", "value_degrees": 118.4}
{"angle": "C8-C7-O11", "value_degrees": 109.8}
{"angle": "C7-C8-C9", "value_degrees": 106.5}
{"angle": "C8-C9-C10", "value_degrees": 106.0}
{"angle": "C9-C10-O11", "value_degrees": 110.7}
{"angle": "C10-O11-C7", "value_degrees": 107.0}

C=C[C@H](S/C=C\c1ccco1)[Si](C)(C)C:

{"bond": "C1=C2", "length_angstrom": 1.334}
{"bond": "C2-C3", "length_angstrom": 1.491}
{"bond": "C3-S4", "length_angstrom": 1.815}
{"bond": "S4-C5", "length_angstrom": 1.742}
{"bond": "C5=C6", "length_angstrom": 1.345}
{"bond": "C6-C7", "length_angstrom": 1.439}
{"bond": "C7:C8", "length_angstrom": 1.368}
{"bond": "C8:C9", "length_angstrom": 1.428}
{"bond": "C9:C10", "length_angstrom": 1.355}
{"bond": "C10:O11", "length_angstrom": 1.356}
{"bond": "C3-Si12", "length_angstrom": 1.905}
{"bond": "Si12-C13", "length_angstrom": 1.864}
{"bond": "Si12-C14", "length_angstrom": 1.864}
{"bond": "Si12-C15", "length_angstrom": 1.865}
{"bond": "O11:C7", "length_angstrom": 1.369}
{"bond": "C1-H16", "length_angstrom": 1.080}
{"bond": "C1-H17", "length_angstrom": 1.082}
{"bond": "C2-H18", "length_angstrom": 1.085}
{"bond": "C3-H19", "length_angstrom": 1.094}
{"bond": "C5-H20", "length_angstrom": 1.082}
{"bond": "C6-H21", "length_angstrom": 1.082}
{"bond": "C8-H22", "length_angstrom": 1.075}
{"bond": "C9-H23", "length_angstrom": 1.075}
{"bond": "C10-H24", "length_angstrom": 1.074}
{"bond": "C13-H25", "length_angstrom": 1.090}
{"bond": "C13-H26", "length_angstrom": 1.091}
{"bond": "C13-H27", "length_angstrom": 1.091}
{"bond": "C14-H28", "length_angstrom": 1.090}
{"bond": "C14-H29", "length_angstrom": 1.091}
{"bond": "C14-H30", "length_angstrom": 1.091}
{"bond": "C15-H31", "length_angstrom": 1.091}
{"bond": "C15-H32", "length_angstrom": 1.091}
{"bond": "C15-H33", "length_angstrom": 1.091}

{"angle": "C1-C2-C3", "value_degrees": 124.3}
{"angle": "C2-C3-S4", "value_degrees": 111.6}
{"angle": "C2-C3-Si12", "value_degrees": 111.7}
{"angle": "S4-C3-Si12", "value_degrees": 108.6}
{"angle": "C3-S4-C5", "value_degrees": 100.5}
{"angle": "S4-C5-C6", "value_degrees": 125.6}
{"angle": "C5-C6-C7", "value_degrees": 127.0}
{"angle": "C6-C7-C8", "value_degrees": 135.7}
{"angle": "C6-C7-O11", "value_degrees": 114.9}
{"angle": "C8-C7-O11", "value_degrees": 109.5}
{"angle": "C7-C8-C9", "value_degrees": 106.5}
{"angle": "C8-C9-C10", "value_degrees": 106.2}
{"angle": "C9-C10-O11", "value_degrees": 110.7}
{"angle": "C10-O11-C7", "value_degrees": 107.2}